# Calculated conformers (isolated molecules, atoms numbered as in the SMILES, hydrogens last, ±0.1 kcal/mol)

## NNc1ccnc(/C(=N/O)C(=O)O)c1Cl

| conformer | shape | energy above the lowest (kcal/mol) |
| --- | --- | --- |
| 1 | H16-N1-N2-C3 78°; N1-N2-C3-C4 -18°; N6-C7-C8-N9 -80°; C8-N9-O10-H21 -178°; C7-C8-C11-O12 6°; hydrogen bond O13-H···O10 1.74 Å | 0.00 |
| 2 | H16-N1-N2-C3 43°; N1-N2-C3-C4 16°; N6-C7-C8-N9 157°; C8-N9-O10-H21 -180°; C7-C8-C11-O12 -78° | 0.01 |
| 3 | H16-N1-N2-C3 99°; N1-N2-C3-C4 17°; N6-C7-C8-N9 74°; C8-N9-O10-H21 -179°; C7-C8-C11-O12 3°; hydrogen bond O13-H···O10 1.74 Å | 0.01 |
| 4 | H16-N1-N2-C3 -139°; N1-N2-C3-C4 17°; N6-C7-C8-N9 -162°; C8-N9-O10-H21 180°; C7-C8-C11-O12 82° | 0.11 |

## NNc1ccnc(Oc2ccnc(B(O)O)n2)c1

| conformer | shape | energy above the lowest (kcal/mol) |
| --- | --- | --- |
| 1 | H19-N1-N2-C3 -80°; N1-N2-C3-C4 -163°; N6-C7-O8-C9 64°; C7-O8-C9-C10 -163°; N12-C13-B14-O15 178° | 0.00 |
| 2 | H19-N1-N2-C3 -81°; N1-N2-C3-C4 -163°; N6-C7-O8-C9 -61°; C7-O8-C9-C10 160°; N12-C13-B14-O15 -179° | 0.09 |
| 3 | H19-N1-N2-C3 -80°; N1-N2-C3-C4 18°; N6-C7-O8-C9 67°; C7-O8-C9-C10 -165°; N12-C13-B14-O15 179° | 0.36 |
| 4 | H19-N1-N2-C3 141°; N1-N2-C3-C4 165°; N6-C7-O8-C9 -33°; C7-O8-C9-C10 -29°; N12-C13-B14-O15 179° | 1.39 |
| 5 | H19-N1-N2-C3 -39°; N1-N2-C3-C4 -20°; N6-C7-O8-C9 -33°; C7-O8-C9-C10 -31°; N12-C13-B14-O15 -180°; hydrogen bond O15-H···N17 2.21 Å | 3.71 |

## NNc1ccnc2c1CCOC2

| conformer | shape | energy above the lowest (kcal/mol) |
| --- | --- | --- |
| 1 | H13-N1-N2-C3 -81°; N1-N2-C3-C4 17° | 0.00 |
| 2 | H13-N1-N2-C3 -147°; N1-N2-C3-C4 16° | 1.04 |
| 3 | H13-N1-N2-C3 -27°; N1-N2-C3-C4 127° | 2.97 |
| 4 | H13-N1-N2-C3 154°; N1-N2-C3-C4 132° | 3.61 |
| 5 | H13-N1-N2-C3 -155°; N1-N2-C3-C4 -126° | 4.76 |

## NNc1ccnn1C(=O)O[C@@H]1CC[C@@H](C(=O)O)C1

| conformer | shape | energy above the lowest (kcal/mol) |
| --- | --- | --- |
| 1 | H19-N1-N2-C3 38°; N1-N2-C3-C4 20°; N6-N7-C8-O9 -176°; N7-C8-O10-C11 178°; C8-O10-C11-C12 -83°; hydrogen bond N2-H···O9 2.04 Å | 0.00 |
| 2 | H19-N1-N2-C3 38°; N1-N2-C3-C4 19°; N6-N7-C8-O9 -173°; N7-C8-O10-C11 -175°; C8-O10-C11-C12 -169°; hydrogen bond N2-H···O9 2.04 Å | 0.35 |
| 3 | H19-N1-N2-C3 78°; N1-N2-C3-C4 -19°; N6-N7-C8-O9 173°; N7-C8-O10-C11 177°; C8-O10-C11-C12 -82°; hydrogen bond N2-H···O9 2.05 Å | 0.50 |
| 4 | H19-N1-N2-C3 98°; N1-N2-C3-C4 20°; N6-N7-C8-O9 -175°; N7-C8-O10-C11 178°; C8-O10-C11-C12 -82°; hydrogen bond N2-H···O9 2.01 Å | 0.79 |
| 5 | H19-N1-N2-C3 39°; N1-N2-C3-C4 19°; N6-N7-C8-O9 -174°; N7-C8-O10-C11 -179°; C8-O10-C11-C12 -167°; hydrogen bond N2-H···O9 2.03 Å | 1.92 |

## NNc1ccnn1C(=O)O[C@@H]1CC[C@H](C(=O)O)C1

| conformer | shape | energy above the lowest (kcal/mol) |
| --- | --- | --- |
| 1 | H19-N1-N2-C3 96°; N1-N2-C3-C4 19°; N6-N7-C8-O9 -174°; N7-C8-O10-C11 179°; C8-O10-C11-C12 -79°; hydrogen bond N2-H···O9 2.02 Å | 0.00 |
| 2 | H19-N1-N2-C3 98°; N1-N2-C3-C4 19°; N6-N7-C8-O9 -174°; N7-C8-O10-C11 -180°; C8-O10-C11-C12 57°; hydrogen bond N2-H···O9 2.01 Å | 1.34 |
| 3 | H19-N1-N2-C3 33°; N1-N2-C3-C4 -116°; N6-N7-C8-O9 171°; N7-C8-O10-C11 168°; C8-O10-C11-C12 -78°; hydrogen bond N1-H···O9 2.11 Å; hydrogen bond O17-H···N6 2.24 Å | 1.34 |
| 4 | H19-N1-N2-C3 37°; N1-N2-C3-C4 19°; N6-N7-C8-O9 6°; N7-C8-O10-C11 -179°; C8-O10-C11-C12 -79° | 1.99 |
| 5 | H19-N1-N2-C3 83°; N1-N2-C3-C4 117°; N6-N7-C8-O9 -177°; N7-C8-O10-C11 -180°; C8-O10-C11-C12 -81°; hydrogen bond N1-H···O9 2.08 Å | 2.68 |

## NNc1ccno1

| conformer | shape | energy above the lowest (kcal/mol) |
| --- | --- | --- |
| 1 | H8-N1-N2-C3 83°; N1-N2-C3-C4 -21° | 0.00 |
| 2 | H8-N1-N2-C3 84°; N1-N2-C3-C4 158° | 0.75 |
| 3 | H8-N1-N2-C3 147°; N1-N2-C3-C4 -20° | 0.84 |